Geometry (calculated, isolated molecules, Å, at the energy minimum)

17
C6H7NO2S
H -2.08 0.73 0.57
H 1.90 -1.30 0.02
O 2.96 0.91 -0.64
C 0.16 -1.85 -0.99
C -1.10 -1.47 -1.56
C 0.64 0.48 -0.21
H -1.53 -0.87 1.18
H -2.05 0.39 2.32
S 0.10 0.85 1.52
H -0.18 0.82 -0.85
O -0.03 2.32 1.58
C -1.57 0.20 1.37
N -2.13 -1.16 -1.99
H 0.44 -2.89 -1.09
C 0.95 -0.97 -0.38
C 1.86 1.36 -0.45
H 1.66 2.44 -0.41

Structure: C[S@](=O)[C@@H](C=O)/C=C\C#N